Computed enthalpies of isomers (gas phase, 298.15 K)

C6H8BNO3S (±0.02 eV)

| isomer | enthalpy above the lowest of these (eV) |
| --- | --- |
| O=N[C@@H](CB(O)O)c1cccs1 | 2.868 |
| CC(=O)Nc1ccc(B(O)O)s1 | 0.000 |

C9H15NO2 (±0.01 eV)

| isomer | enthalpy above the lowest of these (eV) |
| --- | --- |
| C=C(CO/C=C\CN)CC(C)=O | 0.007 |
| C=C(CO/C=C/CN)CC(C)=O | 0.000 |